Enthalpies of isomers of C14H13BFNO7, calculated (isolated molecules, 298.15 K, machine-learned potential, ±0.3 kcal/mol):

isomer,enthalpy above the lowest of these (kcal/mol)
Cc1cc(/C=N\OC=O)cc(OCOc2coc(F)c2)c1B(O)O,0.7
Cc1cc(/C=N/OC=O)cc(OCOc2coc(F)c2)c1B(O)O,0.0